Calculated geometry (gas phase, Å, at the energy minimum):

**N[C@@H]1CCC[C@H]1S(=O)(=O)[C@@H]1CCC[C@@H](CCO)CC1, C14H27NO3S**

Rotational constants (GHz): 0.860, 0.146, 0.143

46
N[C@@H]1CCC[C@H]1S(=O)(=O)[C@@H]1CCC[C@@H](CCO)CC1 C14H27NO3S
H 4.7048 -0.9658 -2.0859
C -1.5297 2.1867 -0.4986
H -1.3965 0.3938 -1.6638
H 4.6645 -2.9654 0.2303
C 3.5728 -0.4992 -0.3056
H -5.8176 2.8782 1.1901
H -5.7851 0.8570 0.0501
O 0.0880 -2.0476 -1.4077
H 2.7961 -2.6889 -2.1378
H -4.1830 2.7342 -0.6205
H 2.7716 -4.8025 -0.9055
H 1.3738 -3.9915 -0.7272
C 0.2434 0.3268 -0.2837
H 5.0409 -3.3288 -1.4609
C -0.3927 -0.2824 0.9643
H -2.2401 2.2839 2.4254
H -2.8919 0.6641 2.2920
C -0.7074 1.1024 -1.1954
H -0.1184 1.5444 -1.9979
H 0.3137 -0.9742 1.4242
H -0.6794 0.3727 2.9937
H 3.3166 0.4487 -0.7752
O 1.4994 -0.3227 -2.4982
C 2.4149 -1.5164 -0.3687
C 2.9641 -2.7832 -1.0573
C -2.6400 1.6448 0.4077
N 2.3591 -3.9780 -0.4875
C -0.7705 0.7909 1.9906
H -0.0357 1.5983 1.9374
C 4.4633 -2.6783 -0.8046
S 1.0086 -0.9435 -1.2958
O -5.4569 0.8478 0.9512
H 3.8218 -0.3027 0.7367
C -5.0013 2.1552 1.2715
H -1.9890 2.7866 -1.2875
H -0.8792 2.8686 0.0583
H -1.2599 -0.8784 0.6763
C -2.1813 1.3595 1.8414
C 4.7414 -1.1948 -1.0201
H -2.9836 0.7024 -0.0276
H -4.7116 2.1096 2.3193
H 1.0730 0.9775 0.0126
H 5.7103 -0.8765 -0.6411
C -3.8335 2.6014 0.4085
H -3.5086 3.5884 0.7557
H 2.0509 -1.8030 0.6169

**C[S@@](=O)[P@@H]CC(N)=O, C3H8NO2PS**

Rotational constants (GHz): 2.746, 0.897, 0.763

16
C[S@@](=O)[P@@H]CC(N)=O C3H8NO2PS
H 0.6554 0.7329 1.8023
S -1.6304 -0.1988 0.5798
H 1.4045 2.1789 1.1020
P -0.4091 1.3755 -0.2910
N 1.9827 -0.9646 0.3130
H 0.0733 0.5379 -1.3239
H 1.0727 -1.3563 0.5232
C 1.0228 1.1865 0.8802
H 2.6678 -1.5230 -0.1629
C 2.1624 0.3748 0.2912
H -3.1920 0.5213 -1.0772
O 3.1520 0.9217 -0.1605
C -2.6749 -0.4135 -0.8697
O -0.8371 -1.4578 0.7264
H -3.3900 -1.1931 -0.6205
H -2.0602 -0.7225 -1.7124

**C[S@@](=O)[P@H]CC(N)=O, C3H8NO2PS**

Rotational constants (GHz): 2.673, 0.931, 0.787

16
C[S@@](=O)[P@H]CC(N)=O C3H8NO2PS
H -0.2626 1.8728 -0.5820
H 1.7503 -2.7574 -0.6854
O -1.9639 1.5620 2.0591
P 0.6321 -0.6941 1.2869
C -1.0515 -0.1754 0.7001
S 1.7075 -0.3752 -0.5870
H -0.9707 3.1414 0.3907
O 0.9815 0.6263 -1.4300
H 0.2190 -2.0957 -1.3488
H -1.7857 -0.8068 1.1925
N -0.8919 2.1698 0.1516
C 1.3000 -1.9777 -1.2961
C -1.3564 1.2690 1.0455
H -1.0937 -0.3319 -0.3798
H 1.0636 0.5559 1.7802
H 1.7225 -1.9829 -2.2976

**CC(=O)c1nccc(B(O)O)n1, C6H7BN2O3**

Rotational constants (GHz): 1.822, 0.601, 0.453

19
CC(=O)c1nccc(B(O)O)n1 C6H7BN2O3
H -0.3064 3.6265 -0.4447
C 0.0380 1.7884 -1.4767
H 1.3752 3.3025 -0.7767
O -0.5202 -3.7393 1.0711
H -0.7763 -4.6024 0.7390
H 0.2869 -1.5602 2.5714
N 0.4853 1.3307 0.8676
N -0.2184 -0.4431 -0.5525
H -0.8736 -2.2548 -1.6933
C 0.1050 0.8240 -0.3074
C 0.3733 3.2248 -1.1947
O -0.9183 -3.0630 -1.1653
B -0.5545 -2.7875 0.1053
O -0.2738 1.3877 -2.5730
C -0.1557 -1.3044 0.4775
H 0.8555 0.8801 2.8411
C 0.5467 0.4718 1.8877
H 0.2977 3.7888 -2.1184
C 0.2336 -0.8706 1.7420

**C=CN1CCN([N+](=O)[O-])CC1, C6H11N3O2**

Rotational constants (GHz): 3.235, 0.609, 0.526

22
C=CN1CCN([N+](=O)[O-])CC1 C6H11N3O2
H 0.2141 1.9239 0.0334
H 0.0307 1.5808 1.7619
H 0.5683 -2.0416 -0.0762
C 0.5770 -1.2180 -0.7973
H -0.7996 0.2414 -1.5836
O 3.0269 -1.7423 -1.4934
H 1.5544 -0.3177 1.6164
H -1.5423 -1.1990 -0.8693
C -0.7414 -0.4718 -0.7495
C 1.5152 0.3997 0.7903
C -2.1702 0.7178 0.7933
C 0.1861 1.1238 0.7857
O 3.8572 -0.3153 -0.0841
H 2.3284 1.1082 0.8972
C -3.2925 0.5323 0.0890
H -2.1983 1.3043 1.7036
H -3.3264 -0.0240 -0.8346
N -0.9054 0.2003 0.5219
N 1.6631 -0.2925 -0.4866
H -4.2176 0.9419 0.4614
H 0.7392 -1.6218 -1.7899
N 2.9332 -0.8306 -0.6897

**C#C[C@@H]1C[C@@H]1C=O, C6H6O**

Rotational constants (GHz): 4.356, 2.015, 1.515

13
C#C[C@@H]1C[C@@H]1C=O C6H6O
H -0.9829 1.5960 0.7398
C -0.5153 -0.5542 0.8179
H -1.2972 -0.6991 1.5474
H 0.4765 -1.5357 -0.8700
C 0.6968 0.2505 1.2153
H 1.6390 -0.0327 0.7698
O -0.9549 -2.7058 -0.0715
C -0.3156 0.8681 0.3029
C -0.3158 -1.6819 -0.1151
H 0.7460 0.6017 2.2334
C 0.2867 1.3055 -2.2358
H 0.5245 1.4860 -3.2544
C 0.0120 1.1016 -1.0798